Acidities, computed (gas phase, 298.15 K, ±0.5 kcal/mol)

**C=CCN=CCN**

ion formed: atom, deprotonation enthalpy (kcal/mol)
C=CCN=CC[NH-]: N, 388.8

**C=CCN=CCNC(C)=O**

C=CCN=CC[N-]C(C)=O: N, 358.4
C=CCN=CCNC([CH2-])=O: C, 374.2

**C=CCN=CCOC(C)=O**

C=CCN=CCOC([CH2-])=O: C, 367.5

**C=CCN=CCS(C)(=O)=O**

C=CCN=C[CH-]S(C)(=O)=O: C, 343.5
C=CCN=CCS([CH2-])(=O)=O: C, 363.0